## Geometry (computed, gas phase, Å, at the energy minimum)

### CC(=O)N[C@@H]1CCCC[C@@H]([N+](=O)[O-])C1, C9H16N2O3

Rotational constants (GHz): 0.833, 0.503, 0.364

30
CC(=O)N[C@@H]1CCCC[C@@H]([N+](=O)[O-])C1 C9H16N2O3
C -3.34 1.03 -2.21
C -2.70 0.21 -1.12
O -3.16 -0.87 -0.77
N -1.59 0.74 -0.54
C -0.91 0.06 0.56
C -0.12 1.11 1.34
C 0.98 0.55 2.25
C 2.31 0.38 1.53
C 2.39 -0.74 0.49
C 1.26 -0.72 -0.54
N 1.65 -1.69 -1.62
O 1.62 -2.87 -1.34
O 1.98 -1.23 -2.70
C -0.09 -1.12 0.04
H -4.34 1.31 -1.89
H -2.77 1.93 -2.45
H -3.44 0.41 -3.10
H -1.28 1.64 -0.83
H -1.69 -0.36 1.19
H -0.84 1.69 1.93
H 0.34 1.81 0.64
H 0.66 -0.40 2.70
H 1.13 1.24 3.07
H 2.56 1.33 1.05
H 3.10 0.19 2.26
H 3.34 -0.67 -0.03
H 2.36 -1.72 0.98
H 1.21 0.24 -1.05
H 0.07 -1.84 0.84
H -0.69 -1.63 -0.71

### CC(=O)N[C@@H]1CCCC[C@@H]1C(=O)Cc1ccccc1, C16H21NO2

Rotational constants (GHz): 0.653, 0.287, 0.242

40
CC(=O)N[C@@H]1CCCC[C@@H]1C(=O)Cc1ccccc1 C16H21NO2
C -2.89 0.58 1.41
C -1.89 -0.53 1.19
O -2.16 -1.55 0.59
N -0.65 -0.31 1.71
C 0.46 -1.20 1.40
C 1.56 -1.06 2.45
C 2.75 -1.95 2.10
C 3.27 -1.64 0.70
C 2.18 -1.85 -0.34
C 0.94 -0.98 -0.04
C 1.24 0.46 -0.37
O 1.60 1.28 0.45
C 1.00 0.88 -1.81
C -0.43 1.33 -1.94
C -1.43 0.47 -2.41
C -2.75 0.90 -2.50
C -3.09 2.19 -2.11
C -2.11 3.05 -1.63
C -0.79 2.62 -1.54
H -3.85 0.14 1.64
H -2.98 1.14 0.48
H -2.59 1.26 2.20
H -0.42 0.62 2.04
H 0.05 -2.21 1.44
H 1.89 -0.03 2.50
H 1.15 -1.34 3.42
H 3.54 -1.82 2.84
H 2.44 -3.00 2.14
H 4.12 -2.28 0.46
H 3.63 -0.61 0.67
H 1.86 -2.89 -0.34
H 2.55 -1.63 -1.35
H 0.13 -1.30 -0.70
H 1.19 0.04 -2.48
H 1.68 1.69 -2.05
H -1.17 -0.53 -2.71
H -3.51 0.22 -2.86
H -4.12 2.52 -2.18
H -2.37 4.05 -1.32
H -0.03 3.29 -1.15